Conformers (calculated, gas phase, atoms numbered as in the SMILES, hydrogens last, from a machine-learned potential, ±0.1 kcal/mol)

NC(=O)O/N=C/n1ncnn1

conformer: shape, ΔE (kcal/mol)
1: H12-N1-C2-O3 3°; N1-C2-O4-N5 1°; C2-O4-N5-C6 -179°; N5-C6-N7-N8 0°, 0.00
2: H12-N1-C2-O3 -179°; N1-C2-O4-N5 -1°; C2-O4-N5-C6 180°; N5-C6-N7-N8 -180°, 0.62
3: H12-N1-C2-O3 14°; N1-C2-O4-N5 -176°; C2-O4-N5-C6 -180°; N5-C6-N7-N8 0°, 2.62
4: H12-N1-C2-O3 -14°; N1-C2-O4-N5 177°; C2-O4-N5-C6 -180°; N5-C6-N7-N8 179°, 3.63

NC(=O)O/N=C\n1ncnn1

1: H12-N1-C2-O3 -179°; N1-C2-O4-N5 0°; C2-O4-N5-C6 -180°; N5-C6-N7-N8 0°, 0.00
2: H12-N1-C2-O3 -3°; N1-C2-O4-N5 179°; C2-O4-N5-C6 180°; N5-C6-N7-N8 180°, 0.18
3: H12-N1-C2-O3 13°; N1-C2-O4-N5 -177°; C2-O4-N5-C6 -180°; N5-C6-N7-N8 1°, 0.38
4: H12-N1-C2-O3 173°; N1-C2-O4-N5 3°; C2-O4-N5-C6 -179°; N5-C6-N7-N8 -180°, 0.61

NC(=O)ONc1cnccc1B(O)O

1: H15-N1-C2-O3 169°; N1-C2-O4-N5 3°; C2-O4-N5-C6 -115°; O4-N5-C6-C7 35°; C10-C11-B12-O13 -163°; hydrogen bond N5-H···O13 2.00 Å, 0.00
2: H15-N1-C2-O3 13°; N1-C2-O4-N5 -173°; C2-O4-N5-C6 83°; O4-N5-C6-C7 37°; C10-C11-B12-O13 -2°; hydrogen bond N5-H···O14 2.02 Å, 0.81
3: H15-N1-C2-O3 -14°; N1-C2-O4-N5 173°; C2-O4-N5-C6 -83°; O4-N5-C6-C7 -40°; C10-C11-B12-O13 -175°; hydrogen bond N5-H···O13 2.02 Å, 0.82
4: H15-N1-C2-O3 -173°; N1-C2-O4-N5 -3°; C2-O4-N5-C6 -117°; O4-N5-C6-C7 36°; C10-C11-B12-O13 6°; hydrogen bond N5-H···O14 2.02 Å, 2.07
5: H15-N1-C2-O3 -14°; N1-C2-O4-N5 -11°; C2-O4-N5-C6 -131°; O4-N5-C6-C7 -151°; C10-C11-B12-O13 -112°, 3.17

NC(=O)ONc1sc(F)nc1C#Cc1nnsn1

1: H19-N1-C2-O3 166°; N1-C2-O4-N5 174°; C2-O4-N5-C6 -95°; O4-N5-C6-S7 167°; hydrogen bond N1-H···N15 2.14 Å; hydrogen bond N5-H···O3 2.03 Å, 0.00
2: H19-N1-C2-O3 -170°; N1-C2-O4-N5 174°; C2-O4-N5-C6 -90°; O4-N5-C6-S7 -63°, 2.29
3: H19-N1-C2-O3 164°; N1-C2-O4-N5 3°; C2-O4-N5-C6 -114°; O4-N5-C6-S7 67°, 4.57

NC(=O)Oc1cc([N+](=O)[O-])nnc1C(=O)CO

1: H18-N1-C2-O3 10°; N1-C2-O4-C5 172°; C2-O4-C5-C6 131°; C6-C7-N8-O9 -3°; N12-C13-C14-O15 143°; hydrogen bond O17-H···O15 2.06 Å, 0.00
2: H18-N1-C2-O3 166°; N1-C2-O4-C5 171°; C2-O4-C5-C6 130°; C6-C7-N8-O9 -176°; N12-C13-C14-O15 150°; hydrogen bond O17-H···O15 2.05 Å, 0.01
3: H18-N1-C2-O3 -7°; N1-C2-O4-C5 -172°; C2-O4-C5-C6 -135°; C6-C7-N8-O9 -1°; N12-C13-C14-O15 -128°; hydrogen bond O17-H···O3 2.08 Å, 1.69
4: H18-N1-C2-O3 -14°; N1-C2-O4-C5 -170°; C2-O4-C5-C6 -118°; C6-C7-N8-O9 -6°; N12-C13-C14-O15 -178°; hydrogen bond O17-H···N12 2.15 Å, 2.25

NC(=O)Oc1ccccc1/N=N/[C@H]1CCOC[C@@H]1O

1: H20-N1-C2-O3 -163°; N1-C2-O4-C5 -167°; C2-O4-C5-C6 -124°; C9-C10-N11-N12 32°; N11-N12-C13-C14 137°; N12 on C13 equatorial; O19 on C18 equatorial; hydrogen bond O19-H···O3 1.92 Å, 0.00
2: H20-N1-C2-O3 -163°; N1-C2-O4-C5 -171°; C2-O4-C5-C6 -118°; C9-C10-N11-N12 15°; N11-N12-C13-C14 -136°; N12 on C13 equatorial; O19 on C18 equatorial; hydrogen bond O19-H···N11 2.08 Å, 3.05
3: H20-N1-C2-O3 -14°; N1-C2-O4-C5 171°; C2-O4-C5-C6 121°; C9-C10-N11-N12 -26°; N11-N12-C13-C14 100°; N12 on C13 equatorial; O19 on C18 equatorial, 5.50
4: H20-N1-C2-O3 -13°; N1-C2-O4-C5 -175°; C2-O4-C5-C6 -118°; C9-C10-N11-N12 -171°; N11-N12-C13-C14 108°; N12 on C13 equatorial; O19 on C18 equatorial, 6.81
5: H20-N1-C2-O3 17°; N1-C2-O4-C5 -173°; C2-O4-C5-C6 -120°; C9-C10-N11-N12 -165°; N11-N12-C13-C14 112°; N12 on C13 equatorial; O19 on C18 equatorial, 6.92